# Conformers, calculated (gas phase, atoms numbered as in the SMILES, hydrogens last, ±0.004 eV)

## COCCSCCCO

| conformer | shape | relative energy (eV) |
| --- | --- | --- |
| 1 | C1-O2-C3-C4 179°; O2-C3-C4-S5 79°; C3-C4-S5-C6 -63°; C4-S5-C6-C7 -86°; S5-C6-C7-C8 67°; hydrogen bond O9-H···O2 1.93 Å | 0.000 |
| 2 | C1-O2-C3-C4 -176°; O2-C3-C4-S5 -52°; C3-C4-S5-C6 -60°; C4-S5-C6-C7 147°; S5-C6-C7-C8 -54°; hydrogen bond O9-H···O2 1.98 Å | 0.045 |
| 3 | C1-O2-C3-C4 -179°; O2-C3-C4-S5 -177°; C3-C4-S5-C6 -100°; C4-S5-C6-C7 69°; S5-C6-C7-C8 63° | 0.083 |
| 4 | C1-O2-C3-C4 180°; O2-C3-C4-S5 -178°; C3-C4-S5-C6 -173°; C4-S5-C6-C7 -72°; S5-C6-C7-C8 -66° | 0.133 |
| 5 | C1-O2-C3-C4 -180°; O2-C3-C4-S5 180°; C3-C4-S5-C6 -175°; C4-S5-C6-C7 -72°; S5-C6-C7-C8 -179° | 0.164 |

## O[C@@H](CCl)[C@H](O)Cc1ccncc1

| conformer | shape | relative energy (eV) |
| --- | --- | --- |
| 1 | H14-O1-C2-C3 51°; O1-C2-C3-Cl4 -60°; O1-C2-C5-O6 -177°; C2-C5-O6-H19 -176°; C2-C5-C7-C8 -178° | 0.000 |
| 2 | H14-O1-C2-C3 -46°; O1-C2-C3-Cl4 59°; O1-C2-C5-O6 180°; C2-C5-O6-H19 -179°; C2-C5-C7-C8 -178° | 0.009 |
| 3 | H14-O1-C2-C3 51°; O1-C2-C3-Cl4 -58°; O1-C2-C5-O6 -58°; C2-C5-O6-H19 50°; C2-C5-C7-C8 -58° | 0.014 |
| 4 | H14-O1-C2-C3 52°; O1-C2-C3-Cl4 -61°; O1-C2-C5-O6 179°; C2-C5-O6-H19 176°; C2-C5-C7-C8 56° | 0.066 |
| 5 | H14-O1-C2-C3 -95°; O1-C2-C3-Cl4 71°; O1-C2-C5-O6 -46°; C2-C5-O6-H19 -67°; C2-C5-C7-C8 -58°; hydrogen bond O1-H···O6 2.13 Å | 0.078 |

## CO[C@H]1CCCCC[C@H]2N[C@H](C(F)(F)F)[C@H]([C@H](O)CN3CCC3)[C@H]21

| conformer | shape | relative energy (eV) |
| --- | --- | --- |
| 1 | C1-O2-C3-C4 81°; N10-C11-C12-F13 62°; C11-C16-C17-O18 -77°; C16-C17-O18-H44 78°; C16-C17-C19-N20 -54° | 0.000 |
| 2 | C1-O2-C3-C4 69°; N10-C11-C12-F13 -176°; C11-C16-C17-O18 -71°; C16-C17-O18-H44 -159°; C16-C17-C19-N20 176°; hydrogen bond O18-H···N20 2.13 Å | 0.064 |
| 3 | C1-O2-C3-C4 77°; N10-C11-C12-F13 -60°; C11-C16-C17-O18 -78°; C16-C17-O18-H44 82°; C16-C17-C19-N20 -168° | 0.088 |
| 4 | C1-O2-C3-C4 66°; N10-C11-C12-F13 166°; C11-C16-C17-O18 48°; C16-C17-O18-H44 68°; C16-C17-C19-N20 -164° | 0.109 |
| 5 | C1-O2-C3-C4 145°; N10-C11-C12-F13 57°; C11-C16-C17-O18 -86°; C16-C17-O18-H44 -71°; C16-C17-C19-N20 -156°; hydrogen bond O18-H···O2 1.98 Å | 0.186 |

## CO[C@H]1CCCCC[C@H]2N[C@@H](C(F)(F)F)[C@H]([C@@H](O)CN3CCC3)[C@H]21

| conformer | shape | relative energy (eV) |
| --- | --- | --- |
| 1 | C1-O2-C3-C4 67°; N10-C11-C12-F13 56°; C11-C16-C17-O18 -60°; C16-C17-O18-H44 162°; C16-C17-C19-N20 -178°; hydrogen bond O18-H···N20 2.16 Å | 0.000 |
| 2 | C1-O2-C3-C4 68°; N10-C11-C12-F13 177°; C11-C16-C17-O18 178°; C16-C17-O18-H44 160°; C16-C17-C19-N20 -172°; hydrogen bond O18-H···N20 2.12 Å | 0.029 |
| 3 | C1-O2-C3-C4 69°; N10-C11-C12-F13 55°; C11-C16-C17-O18 49°; C16-C17-O18-H44 159°; C16-C17-C19-N20 -177°; hydrogen bond O18-H···N20 2.17 Å | 0.083 |
| 4 | C1-O2-C3-C4 166°; N10-C11-C12-F13 -54°; C11-C16-C17-O18 -57°; C16-C17-O18-H44 160°; C16-C17-C19-N20 -178°; hydrogen bond O18-H···N20 2.15 Å | 0.095 |
| 5 | C1-O2-C3-C4 69°; N10-C11-C12-F13 174°; C11-C16-C17-O18 42°; C16-C17-O18-H44 51°; C16-C17-C19-N20 169° | 0.163 |

## CN(C)c1cc(C(N)=O)ccn1

| conformer | shape | relative energy (eV) |
| --- | --- | --- |
| 1 | C1-N2-C4-C5 -14°; C5-C6-C7-N8 -160°; C6-C7-N8-H20 18° | 0.000 |
| 2 | C1-N2-C4-C5 14°; C5-C6-C7-N8 25°; C6-C7-N8-H20 172° | 0.034 |

## O=C(C[C@H]1CCc2scnc2[C@@H]1F)n1cccc1

| conformer | shape | relative energy (eV) |
| --- | --- | --- |
| 1 | O1-C2-C3-C4 -97°; C2-C3-C4-C5 54°; O1-C2-N14-C15 -179° | 0.000 |
| 2 | O1-C2-C3-C4 8°; C2-C3-C4-C5 68°; O1-C2-N14-C15 -1° | 0.010 |
| 3 | O1-C2-C3-C4 3°; C2-C3-C4-C5 72°; O1-C2-N14-C15 0° | 0.021 |
| 4 | O1-C2-C3-C4 -98°; C2-C3-C4-C5 72°; O1-C2-N14-C15 179° | 0.023 |
| 5 | O1-C2-C3-C4 -2°; C2-C3-C4-C5 165°; O1-C2-N14-C15 1° | 0.029 |